## Conformers of CCOC#C[C@H]1CNCOC1 (calculated, isolated molecules, atoms numbered as in the SMILES, hydrogens last, ±0.004 eV)

conformer: shape | energy above the lowest (eV)
- 1: C1-C2-O3-C4 180°; C5 on C6 equatorial | 0.000
- 2: C1-C2-O3-C4 -69°; C5 on C6 equatorial | 0.003
- 3: C1-C2-O3-C4 -68°; C5 on C6 axial | 0.029
- 4: C1-C2-O3-C4 -179°; C5 on C6 axial | 0.035
- 5: C1-C2-O3-C4 -180°; C5 on C6 axial | 0.050